Tautomers (computed, gas phase, 298.15 K, ±0.4 kcal/mol)

tautomer A: tautomer B; ΔH (A to B) (kcal/mol); ΔG (A to B) (kcal/mol)
- NCC(=O)OCBr: N=CC(O)OCBr; 17.9; 18.7
- NCC(=O)OCBr: NC=C(O)OCBr; 24.7; 24.9
- NCC(=O)OCC(=O)O: NC=C(O)OCC(=O)O; 24.4; 25.1
- NCC(=O)OCC(=O)O: NC=C(O)OC=C(O)O; 47.5; 47.8
- NCC(=O)OCC(=O)O: N=CC(O)OCC(=O)O; 21.1; 21.7
- NCC(=O)OCC(=O)O: NCC(=O)OC=C(O)O; 25.0; 25.4
- NCC(=O)OCCO: N=CC(O)OCCO; 23.1; 24.0
- NCC(=O)OCCO: NC=C(O)OCCO; 25.2; 25.7
- NCC(=O)OCCc1ccccc1: NC=C(O)OCCc1ccccc1; 25.4; 26.2
- NCC(=O)OCCc1ccccc1: N=CC(O)OCCc1ccccc1; 21.9; 23.2
- NCC(=O)OCCl: N=CC(O)OCCl; 16.5; 17.6
- NCC(=O)OCCl: NC=C(O)OCCl; 23.0; 23.5
- NCC(=O)OCF: NC=C(O)OCF; 23.8; 24.0
- NCC(=O)OCF: N=CC(O)OCF; 19.0; 20.0
- NCC(=O)OCS: NC=C(O)OCS; 27.3; 26.8
- NCC(=O)OCS: N=CC(O)OCS; 21.1; 21.7
- NCC(=O)OCc1ccccc1: N=CC(O)OCc1ccccc1; 21.4; 22.1
- NCC(=O)OCc1ccccc1: NC=C(O)OCc1ccccc1; 26.4; 26.4